# Bonds broken and formed, calculated (gas phase, 298.15 K, bond dissociation enthalpies in kcal/mol, ±0.5 kcal/mol)

Fc1ccc(C[SiH3])cc1 + Cl -> [SiH3]CCl + Fc1ccccc1; broken C-C in Fc1ccc(C[SiH3])cc1 101.8, Cl-H in Cl 103.0; formed C-Cl in [SiH3]CCl 80.0, C-H in Fc1ccccc1 113.7; ΔH 204.8 - 193.7 = 11.1 kcal/mol

CC(=O)N=Cc1ccc(Cl)cc1 + F -> CC(=O)F + N=Cc1ccc(Cl)cc1; broken C-N in CC(=O)N=Cc1ccc(Cl)cc1 78.6, F-H in F 136.3; formed C-F in CC(=O)F 121.7, N-H in N=Cc1ccc(Cl)cc1 91.8; ΔH 214.9 - 213.5 = 1.4 kcal/mol

C#Cc1ccc(Cl)cc1 + BrBr -> C#Cc1ccc(Cl)cc1Br + Br; broken C-H in C#Cc1ccc(Cl)cc1 114.2, Br-Br in BrBr 46.0; formed C-Br in C#Cc1ccc(Cl)cc1Br 81.8, H-Br in Br 87.2; ΔH 160.2 - 169.0 = -8.8 kcal/mol

NC(=O)N1CCCO1 + OO -> ON1CCCO1 + NC(=O)O; broken N-C in NC(=O)N1CCCO1 73.1, O-O in OO 50.1; formed N-O in ON1CCCO1 54.7, C-O in NC(=O)O 109.2; ΔH 123.2 - 163.9 = -40.7 kcal/mol

C=CC(OC=CCC(C)=O)S(C)(=O)=O + N -> C=CC(OC=CCN)S(C)(=O)=O + CC=O; broken C-C in C=CC(OC=CCC(C)=O)S(C)(=O)=O 69.7, N-H in N 107.2; formed C-N in C=CC(OC=CCN)S(C)(=O)=O 69.7, C-H in CC=O 89.1; ΔH 176.9 - 158.8 = 18.1 kcal/mol